Reaction energies (computed, gas phase, 298.15 K, ±4 kJ/mol)

reaction	reaction enthalpy (kJ/mol)	Gibbs energy of reaction (kJ/mol)	log10 K
CNS(=O)(=O)c1cccc(C(=O)OC)c1 + nitric acid, O[N+](=O)[O-] = CNS(=O)(=O)c1ccc([N+](=O)[O-])c(C(=O)OC)c1 + water, O	-89	-84	14.7
CNS(=O)(=O)c1cccc(C(C)(C)C)c1 + chlorine, ClCl = CC(C)(C)c1cccc(S(=O)(=O)NCCl)c1 + hydrogen chloride, Cl	-126	-122	21.4
CNS(=O)(=O)c1cccc(C(C)=O)c1 + chlorine, ClCl = CNS(=O)(=O)c1cccc(C(=O)CCl)c1 + hydrogen chloride, Cl	-102	-98	17.2